# Computed electron affinities of radicals (gas phase, 298.15 K, ±0.6 kcal/mol)

{"radical": "CC(C)(C)COC(=O)c1cccc([O])c1", "anion": "CC(C)(C)COC(=O)c1cccc([O-])c1", "electron_affinity_kcal_per_mol": 59.6}